Calculated geometry and vibrations (isolated molecules, Å, at the energy minimum):

O=S(=O)(Nc1ccnc(O)c1)[C@]12CSCN[C@H]1O2, C9H11N3O4S2:

29
O=S(=O)(Nc1ccnc(O)c1)[C@]12CSCN[C@H]1O2
O -1.137 -2.490 -4.791
H 0.014 2.483 0.020
H 1.779 2.308 0.036
C -0.048 -1.462 -2.984
C 0.720 0.882 1.224
C -0.031 -1.180 -1.627
N 0.062 1.608 3.576
H -0.307 3.633 3.838
H 1.717 -0.099 -1.803
H -2.876 -2.786 -0.831
C -2.059 -2.397 -1.424
N -2.102 -2.684 -2.733
S 1.080 3.540 1.917
O 1.340 -1.630 1.032
H 0.663 -0.335 3.068
H -1.929 -3.021 -4.935
H -1.098 -1.448 0.240
C 0.879 2.265 0.646
C -0.215 2.917 3.027
C -1.113 -2.215 -3.472
H -1.156 2.879 2.483
H 0.799 1.639 4.266
H 0.728 -1.124 -3.655
N 1.018 -0.385 -1.134
S 1.636 -0.396 0.389
O -0.604 0.470 1.577
C -1.066 -1.654 -0.817
C 0.339 0.600 2.630
O 2.971 0.083 0.235

Harmonic vibrations (cm^-1): 18, 32, 54, 85, 119, 130, 196, 211, 218, 238, 250, 293, 309, 338, 340, 398, 403, 439, 455, 464, 476, 519, 546, 572, 582, 612, 643, 673, 684, 709, 747, 750, 781, 810, 835, 840, 853, 871, 892, 916, 967, 989, 1009, 1014, 1045, 1068, 1139, 1172, 1177, 1192, 1200, 1240, 1248, 1254, 1288, 1305, 1324, 1335, 1340, 1358, 1396, 1442, 1453, 1464, 1478, 1505, 1515, 1533, 1639, 1670, 3062, 3088, 3133, 3156, 3176, 3190, 3204, 3245, 3557, 3593, 3788
Zero-point energy: 564 kJ/mol
Entropy at 298.15 K (vibrations below 60 cm^-1 counted as 60): 530.6 J/(mol K)
Rotational constants (GHz): 0.791, 0.185, 0.180

O=S(=O)(Nc1ccncc1)[C@]12CCN[C@H]1CS[C@H](C(F)(F)F)C2, C13H16F3N3O2S2:

39
O=S(=O)(Nc1ccncc1)[C@]12CCN[C@H]1CS[C@H](C(F)(F)F)C2
C -0.621 1.928 -2.317
H 2.216 -0.967 -0.578
H 0.679 -0.231 -3.018
H 1.062 -1.782 2.892
H -2.500 2.188 -0.299
N 0.798 -4.878 1.574
H -0.240 2.121 -3.319
H -1.950 0.025 -0.175
C 1.636 -3.327 -0.059
H -1.536 1.340 -2.416
S 1.496 0.471 0.914
F -3.221 4.603 0.150
H 1.379 1.718 -1.561
C -0.567 2.110 0.698
H -1.397 -0.935 -2.202
C 1.562 -2.269 0.849
H 0.228 2.824 0.919
C -1.660 2.846 -0.067
C 0.018 0.913 -0.062
H -0.961 1.749 1.648
C 0.748 -3.856 2.432
N 0.613 -0.203 -2.009
N 2.004 -1.008 0.413
H -0.798 -0.978 0.674
F -2.757 3.460 1.913
C 1.117 -2.549 2.139
H 1.995 -3.164 -1.067
H -0.272 -2.019 -1.388
H 0.395 -4.092 3.427
C -0.548 -0.974 -1.515
C -2.240 3.959 0.784
O 1.079 0.348 2.274
S -1.035 3.535 -1.621
H 1.300 -5.420 -0.346
C 1.249 -4.593 0.350
O 2.523 1.384 0.536
F -1.321 4.862 1.129
C 0.440 1.168 -1.518
C -0.913 -0.306 -0.176

Harmonic vibrations (cm^-1): 27, 33, 41, 49, 65, 97, 115, 159, 170, 181, 206, 225, 226, 244, 268, 272, 283, 300, 313, 322, 360, 390, 392, 408, 434, 462, 508, 539, 545, 555, 571, 595, 626, 645, 673, 686, 713, 727, 744, 748, 797, 807, 832, 836, 860, 875, 875, 905, 912, 936, 946, 970, 977, 1007, 1009, 1024, 1056, 1085, 1091, 1098, 1116, 1119, 1137, 1149, 1174, 1190, 1195, 1218, 1237, 1241, 1251, 1256, 1260, 1272, 1295, 1296, 1302, 1313, 1337, 1350, 1352, 1380, 1386, 1404, 1418, 1442, 1444, 1469, 1490, 1508, 1509, 1532, 1543, 1629, 1641, 3028, 3042, 3054, 3061, 3072, 3095, 3102, 3110, 3115, 3118, 3170, 3178, 3186, 3252, 3508, 3530
Zero-point energy: 785 kJ/mol
Entropy at 298.15 K (vibrations below 60 cm^-1 counted as 60): 611.2 J/(mol K)
Rotational constants (GHz): 0.477, 0.131, 0.122

O=S(=O)(Nc1ccncc1)[C@]12CCN[C@H]1CS[C@@H](C(F)(F)F)C2, C13H16F3N3O2S2:

39
O=S(=O)(Nc1ccncc1)[C@]12CCN[C@H]1CS[C@@H](C(F)(F)F)C2
H -1.390 -0.863 -1.283
H 0.713 4.854 1.841
H -3.211 0.143 0.030
C -0.360 -0.981 -0.942
H -2.757 -1.964 0.454
C 1.645 2.150 0.067
H 1.255 4.604 -2.217
H -0.778 -1.417 2.487
H 1.116 -2.574 -0.960
O 2.106 -1.528 0.835
H 0.376 -3.282 1.447
H -0.910 1.108 1.719
O 1.282 0.174 2.446
H -1.290 -3.747 1.824
C 0.090 -2.399 -1.282
C -0.328 -0.608 0.545
C -0.668 -3.106 1.200
H -1.142 1.352 -0.014
C 0.974 4.241 0.988
C -2.627 0.023 0.941
C 0.076 -2.599 -2.782
F -1.127 -2.375 -3.318
H 0.234 -0.255 -1.503
H 1.351 2.486 2.176
F 0.448 -3.830 -3.127
N -2.457 -1.408 1.246
H -3.164 0.525 1.744
H 2.418 0.394 -0.686
C 1.275 4.107 -1.256
C 1.623 2.765 -1.181
C -1.037 -1.655 1.451
C 1.325 2.913 1.187
C -1.210 0.623 0.793
N 0.941 4.851 -0.200
H 1.870 2.214 -2.079
S 1.352 -0.348 1.122
F 0.933 -1.745 -3.368
N 2.027 0.797 0.153
S -0.978 -3.639 -0.499

Harmonic vibrations (cm^-1): 14, 28, 48, 53, 61, 93, 106, 134, 149, 168, 178, 203, 214, 250, 274, 284, 297, 308, 320, 336, 355, 374, 389, 403, 470, 484, 503, 534, 544, 550, 573, 613, 628, 636, 670, 676, 699, 705, 734, 747, 786, 814, 817, 825, 842, 859, 876, 885, 930, 937, 956, 978, 1006, 1008, 1008, 1018, 1040, 1064, 1089, 1100, 1112, 1122, 1136, 1148, 1159, 1183, 1215, 1233, 1238, 1243, 1246, 1252, 1281, 1288, 1292, 1307, 1318, 1327, 1340, 1348, 1359, 1370, 1385, 1394, 1412, 1433, 1463, 1472, 1484, 1493, 1499, 1533, 1533, 1626, 1640, 3033, 3044, 3058, 3072, 3077, 3087, 3096, 3106, 3132, 3136, 3173, 3179, 3189, 3235, 3506, 3588
Zero-point energy: 785 kJ/mol
Entropy at 298.15 K (vibrations below 60 cm^-1 counted as 60): 616.4 J/(mol K)
Rotational constants (GHz): 0.358, 0.166, 0.143

O=S(=O)(Nc1ccncc1)[C@]12CCN[C@@H]1CS[C@H](C(F)(F)F)C2, C13H16F3N3O2S2:

39
O=S(=O)(Nc1ccncc1)[C@]12CCN[C@@H]1CS[C@H](C(F)(F)F)C2
N 1.644 0.052 -4.627
H 0.572 1.979 -0.477
H -0.102 -0.977 -4.954
C 0.005 1.115 2.807
S 1.527 1.152 1.809
C 1.721 1.368 -2.617
N -2.298 0.178 2.770
S -1.397 1.010 -0.211
H -2.578 -1.520 -0.071
C -0.248 0.115 -3.123
C -2.121 -1.370 0.902
H 3.274 1.180 -4.075
H -1.255 -0.207 -2.921
H -0.465 2.083 2.655
H -2.557 1.125 2.524
F 2.948 -2.201 0.331
F 3.137 -0.167 -0.356
C 0.412 -1.050 0.459
C -3.091 -0.752 1.934
H 0.316 -2.133 0.536
H -0.562 -0.928 2.861
O -2.362 0.533 -1.148
H -3.895 -0.208 1.442
H 1.570 -1.184 2.295
C 2.272 0.885 -3.793
C 1.575 -0.612 1.368
C 0.409 -0.307 -4.274
C 2.911 -0.922 0.724
H 2.291 2.032 -1.981
H -1.752 -2.331 1.264
O -1.708 2.116 0.642
C -0.915 -0.012 2.370
H 0.659 -0.837 -0.579
H -3.538 -1.531 2.549
C -0.922 -0.410 0.873
H 0.261 0.999 3.858
C 0.431 0.974 -2.264
F 3.925 -0.734 1.567
N -0.093 1.498 -1.069

Harmonic vibrations (cm^-1): 18, 27, 41, 55, 65, 91, 122, 142, 168, 177, 187, 210, 233, 244, 255, 292, 302, 310, 333, 343, 356, 375, 388, 399, 454, 491, 517, 537, 541, 543, 564, 589, 618, 639, 666, 676, 682, 706, 744, 744, 757, 799, 822, 831, 839, 870, 879, 900, 934, 942, 945, 977, 998, 1005, 1010, 1041, 1046, 1066, 1093, 1100, 1119, 1138, 1153, 1157, 1167, 1181, 1185, 1216, 1222, 1234, 1251, 1259, 1269, 1286, 1297, 1300, 1314, 1321, 1345, 1350, 1368, 1370, 1389, 1402, 1409, 1439, 1485, 1487, 1493, 1497, 1504, 1526, 1534, 1627, 1641, 2983, 3058, 3065, 3067, 3074, 3082, 3110, 3122, 3146, 3152, 3175, 3176, 3193, 3252, 3532, 3540
Zero-point energy: 786 kJ/mol
Entropy at 298.15 K (vibrations below 60 cm^-1 counted as 60): 611.1 J/(mol K)
Rotational constants (GHz): 0.294, 0.232, 0.161

O=S(=O)(Nc1ccncc1)[C@]12CCN[C@@H]1CS[C@@H](C(F)(F)F)C2, C13H16F3N3O2S2:

39
O=S(=O)(Nc1ccncc1)[C@]12CCN[C@@H]1CS[C@@H](C(F)(F)F)C2
O 1.618 1.646 -1.958
C -1.558 -0.367 -2.721
F -2.100 -0.917 2.367
H 2.895 -0.584 -3.061
C -0.419 -1.046 0.090
N 0.830 -0.766 -3.430
C 0.833 1.544 1.750
C 0.427 -0.519 -1.067
F -3.919 -0.877 1.215
C 1.820 -1.150 -1.219
H -1.822 2.491 3.589
H -1.948 0.484 0.246
C -0.862 2.055 3.343
N 1.410 1.574 0.462
H 2.503 0.485 2.616
H 0.014 -0.783 1.057
O -0.619 1.917 -0.917
N -0.201 1.490 4.355
C -0.197 -0.945 -2.422
F -2.614 -2.586 1.110
C 1.542 0.950 2.791
C -2.640 -1.253 1.187
S -2.759 -0.960 -1.497
H 0.923 0.223 -3.631
H -0.337 -2.026 -2.301
S 0.656 1.278 -0.968
C -1.881 -0.584 0.056
H 2.400 1.386 0.419
H -0.398 -2.135 0.011
H 1.525 0.506 4.887
H -1.557 0.720 -2.761
H 2.605 -0.602 -0.701
H -1.923 -0.758 -3.669
H -0.968 2.625 1.270
C -0.397 2.126 2.035
H 1.787 -2.151 -0.789
C 2.063 -1.212 -2.757
C 0.988 0.959 4.063
H 2.280 -2.238 -3.052

Harmonic vibrations (cm^-1): 16, 37, 51, 54, 63, 106, 116, 138, 152, 184, 192, 221, 245, 256, 262, 283, 292, 318, 327, 342, 351, 376, 388, 412, 457, 466, 480, 520, 534, 544, 562, 595, 620, 640, 662, 678, 709, 718, 732, 747, 764, 780, 808, 831, 846, 874, 882, 893, 933, 936, 957, 978, 993, 1007, 1010, 1038, 1048, 1065, 1088, 1103, 1110, 1140, 1143, 1158, 1169, 1180, 1197, 1210, 1230, 1233, 1245, 1249, 1270, 1284, 1291, 1299, 1306, 1326, 1338, 1342, 1360, 1372, 1388, 1400, 1410, 1430, 1467, 1486, 1487, 1492, 1497, 1515, 1532, 1626, 1639, 2994, 3049, 3061, 3071, 3078, 3100, 3110, 3124, 3137, 3139, 3173, 3181, 3189, 3239, 3524, 3597
Zero-point energy: 785 kJ/mol
Entropy at 298.15 K (vibrations below 60 cm^-1 counted as 60): 610.7 J/(mol K)
Rotational constants (GHz): 0.295, 0.237, 0.161

O=S(=O)(Nc1ccncc1)[C@H]1CCC[C@]2(Cl)[C@@H](CO)CC[C@@H]12, C15H21ClN2O3S:

43
O=S(=O)(Nc1ccncc1)[C@H]1CCC[C@]2(Cl)[C@@H](CO)CC[C@@H]12
C 1.399 2.673 -2.201
H 1.585 2.370 -3.232
C 3.443 1.190 -1.946
S -2.430 0.295 -0.432
H 3.805 -0.505 -1.087
H 4.105 1.975 -2.310
H -1.790 2.161 0.583
O 4.227 0.356 -1.109
H 0.236 -1.152 1.074
C -2.874 -2.226 1.613
C -0.697 0.696 1.709
H -0.424 1.540 2.349
C -1.162 -3.350 0.385
H -1.530 0.194 2.201
H 3.080 0.637 -2.814
H 2.020 1.296 1.450
C -1.194 -4.347 1.347
H 2.535 -0.257 0.824
C 2.274 1.843 -1.229
O -3.555 0.372 0.442
H 1.652 3.729 -2.128
N -1.975 -1.278 -0.489
H 0.811 -0.536 2.600
C 0.507 -0.236 1.597
H 2.685 2.493 -0.451
C -0.073 2.413 -1.815
C -2.810 -3.279 2.517
H -1.293 -1.435 -1.217
H -0.535 -5.200 1.256
Cl 0.981 -0.529 -1.566
C -1.159 1.292 0.370
H -0.677 3.318 -1.816
C 1.686 0.420 0.885
H -3.576 -1.421 1.755
C -2.017 -2.255 0.516
H -3.467 -3.272 3.377
C 1.290 0.922 -0.492
C 0.046 1.809 -0.420
H -0.539 1.708 -2.496
O -2.522 0.705 -1.794
H -0.479 -3.420 -0.452
N -1.995 -4.331 2.415
H 0.402 2.624 0.229

Harmonic vibrations (cm^-1): 18, 41, 46, 53, 85, 116, 127, 154, 169, 179, 190, 210, 229, 244, 264, 274, 294, 303, 320, 326, 373, 377, 390, 402, 445, 459, 498, 523, 527, 538, 555, 566, 580, 629, 646, 673, 711, 718, 746, 786, 821, 831, 840, 866, 871, 876, 880, 943, 953, 976, 977, 985, 994, 1007, 1009, 1040, 1058, 1071, 1084, 1091, 1096, 1112, 1117, 1141, 1141, 1159, 1183, 1190, 1209, 1235, 1242, 1250, 1255, 1269, 1290, 1296, 1300, 1304, 1314, 1327, 1343, 1351, 1363, 1370, 1378, 1385, 1393, 1401, 1403, 1411, 1420, 1442, 1481, 1491, 1494, 1497, 1500, 1509, 1518, 1534, 1625, 1642, 2959, 3026, 3029, 3035, 3041, 3046, 3059, 3064, 3086, 3098, 3098, 3104, 3113, 3119, 3156, 3171, 3176, 3188, 3247, 3578, 3839
Zero-point energy: 936 kJ/mol
Entropy at 298.15 K (vibrations below 60 cm^-1 counted as 60): 606.4 J/(mol K)
Rotational constants (GHz): 0.430, 0.188, 0.156